Computed forces (±0.00018 hartree/bohr), one bond to hydrogen stretched or pressed. Atoms in the order of the SMILES, hydrogens last

| molecule | bond | relaxed length (bohr) | length (bohr) | force on H, away from its neighbour (hartree/bohr) | energy above the relaxed shape (hartree) |
| --- | --- | --- | --- | --- | --- |
| CO[C@@H](Br)CB(O)O | C3–H12 | 2.061 | 1.814 | 0.1223 | 0.0132 |
| S[C@@H]1O[C@H]1c1ccccc1 | C7–H15 | 2.043 | 2.657 | -0.0928 | 0.0385 |